# Reaction enthalpies from bond strengths, calculated (isolated molecules, 298.15 K, bond dissociation enthalpies in kcal/mol, machine-learned potential, ±0.4 kcal/mol)

OCCC(O)O + OO -> OCC(O)C(O)O + O: ΔH -64.9 kcal/mol
  broken: C-H in OCCC(O)O 102.4, O-O in OO 50.1
  formed: C-O in OCC(O)C(O)O 98.8, H-O in O 118.6

OCCC1CO1 + Cl -> OCC(Cl)C1CO1 + [H][H]: ΔH 14.1 kcal/mol
  broken: C-H in OCCC1CO1 98.9, Cl-H in Cl 103.0
  formed: C-Cl in OCC(Cl)C1CO1 83.7, H-H in [H][H] 104.1